Relaxed molecules: computed positions (Å); atoms in the order of the SMILES, hydrogens last

atom	x (Å)	y (Å)	z (Å)
C1	1.762	-0.237	-0.922
C2	0.487	-0.042	-0.147
C3	0.498	0.145	1.181
C4	-0.697	0.366	2.073
O5	-1.436	-0.817	2.299
C6	-0.805	-0.062	-0.898
N7	-0.717	0.190	-2.228
O8	-1.886	-0.307	-0.378
H9	1.724	-1.141	-1.531
H10	1.964	0.606	-1.588
H11	2.604	-0.319	-0.241
H12	1.468	0.128	1.665
H13	-0.353	0.706	3.048
H14	-1.337	1.145	1.649
H15	-1.849	-1.002	1.445
H16	-1.570	0.201	-2.757
H17	0.143	0.441	-2.672

Bonds of each atom but hydrogen, with their lengths:
C1: C2 1.505, H9 1.091, H10 1.093, H11 1.086
C2: C1 1.505, C3 1.341, C6 1.495
C3: C2 1.341, C4 1.507, H12 1.084
C4: C3 1.507, O5 1.413, H13 1.088, H14 1.094
O5: C4 1.413, H15 0.966
C6: C2 1.495, N7 1.357, O8 1.224
N7: C6 1.357, H16 1.004, H17 1.000
O8: C6 1.224

Double bonds: C2=C3, C6=O8

SMILES: C/C(=C/CO)C(N)=O


atom	x (Å)	y (Å)	z (Å)
C1	2.588	-0.043	-3.397
C2	3.048	0.010	-2.284
C3	3.571	0.064	-0.925
C4	3.455	-1.227	-0.167
C5	2.833	-2.317	-0.609
S6	2.788	1.430	0.025
C7	1.132	0.894	-0.016
C8	0.263	1.161	0.970
C9	-1.163	0.834	0.936
C10	-1.892	0.873	2.129
C11	-3.238	0.543	2.159
C12	-3.883	0.169	0.980
C13	-5.275	-0.173	0.999
N14	-6.399	-0.452	1.013
C15	-3.173	0.140	-0.224
C16	-1.830	0.474	-0.242
H17	2.204	-0.078	-4.387
H18	4.618	0.376	-0.959
H19	3.899	-1.206	0.820
H20	2.380	-2.348	-1.590
H21	2.775	-3.203	0.005
H22	0.834	0.376	-0.921
H23	0.625	1.636	1.874
H24	-1.392	1.159	3.045
H25	-3.791	0.572	3.086
H26	-3.681	-0.136	-1.136
H27	-1.301	0.472	-1.184

Bonds of each atom but hydrogen, with their lengths:
C1: C2 1.205, H17 1.062
C2: C1 1.205, C3 1.457
C3: C2 1.457, C4 1.502, S6 1.839, H18 1.093
C4: C3 1.502, C5 1.331, H19 1.082
C5: C4 1.331, H20 1.081, H21 1.080
S6: C3 1.839, C7 1.741
C7: S6 1.741, C8 1.341, H22 1.085
C8: C7 1.341, C9 1.463, H23 1.083
C9: C8 1.463, C10 1.399, C16 1.401
C10: C9 1.399, C11 1.386, H24 1.082
C11: C10 1.386, C12 1.395, H25 1.080
C12: C11 1.395, C13 1.434, C15 1.398
C13: C12 1.434, N14 1.158
N14: C13 1.158
C15: C12 1.398, C16 1.384, H26 1.080
C16: C9 1.401, C15 1.384, H27 1.080

Double bonds: C4=C5, C7=C8
Triple bonds: C1#C2, C13#N14
Aromatic bonds: C9:C10, C9:C16, C10:C11, C11:C12, C12:C15, C15:C16

SMILES: C#C[C@H](C=C)S/C=C/c1ccc(C#N)cc1